Bonds broken and formed, computed (isolated molecules, 298.15 K, bond dissociation enthalpies in kJ/mol, ±3 kJ/mol)

CC(C)c1cc2ccc(C(F)(F)F)cc2o1 + OO → CC(O)c1cc2ccc(C(F)(F)F)cc2o1 + CO: ΔH -196 kJ/mol
  broken: C-C in CC(C)c1cc2ccc(C(F)(F)F)cc2o1 308, O-O in OO 210
  formed: C-O in CC(O)c1cc2ccc(C(F)(F)F)cc2o1 330, C-O in CO 384